Calculated tautomeric equilibria (isolated molecules, 298.15 K, ±1.5 kJ/mol):

| tautomer A | tautomer B | ΔH (A to B) (kJ/mol) | ΔG (A to B) (kJ/mol) | B at equilibrium (%) |
| --- | --- | --- | --- | --- |
| COC(O)C(O)C=O | COC(=O)C(O)CO | -69 | -69 | >99 |
| COC(O)C(O)C=O | COC(O)C(=O)CO | -3 | -5 | 90 |
| COC(O)C(O)C=O | COC(O)C(O)=CO | 30 | 29 | <1 |
| COC(O)C(O)C=O | COC(O)=C(O)CO | 46 | 42 | <1 |